**Calculated isomers of C7H13NO4S (gas phase, 298.15 K, machine-learned potential, ±0.2 kcal/mol)**

isomer                       relative enthalpy (kcal/mol)
CC(C)CC(=O)O/N=C/S(C)(=O)=O  0.0
CC(C)CC(=O)O/N=C\S(C)(=O)=O  3.0